Bond strengths, computed (gas phase, 298.15 K, ±1.9 kJ/mol)

**CS(=O)c1cc[nH]n1**

| bond | radicals formed | bond dissociation enthalpy (kJ/mol) |
| --- | --- | --- |
| C-S | methyl radical, [CH3] + O=[S]c1cc[nH]n1 | 217.2 |
| C-S | C[S]=O + [c]1cc[nH]n1 | 288.0 |
| C-H | [CH2]S(=O)c1cc[nH]n1 + hydrogen atom, [H] | 429.2 |
| C-H | CS(=O)c1[c]c[nH]n1 + hydrogen atom, [H] | 515.3 |
| C-H | CS(=O)c1c[c][nH]n1 + hydrogen atom, [H] | 501.4 |
| N-H | CS(=O)C1=N[N]C=C1 + hydrogen atom, [H] | 447.2 |

**CS(=O)c1ccn[nH]1**

| bond | radicals formed | bond dissociation enthalpy (kJ/mol) |
| --- | --- | --- |
| C-S | methyl radical, [CH3] + O=[S]c1ccn[nH]1 | 215.2 |
| C-S | C[S]=O + [c]1ccn[nH]1 | 297.3 |
| C-H | [CH2]S(=O)c1ccn[nH]1 + hydrogen atom, [H] | 431.6 |
| C-H | CS(=O)c1[c]cn[nH]1 + hydrogen atom, [H] | 506.0 |
| C-H | CS(=O)c1c[c]n[nH]1 + hydrogen atom, [H] | 491.9 |
| N-H | CS(=O)C1=CC=N[N]1 + hydrogen atom, [H] | 447.3 |

**CSc1cc(C)n[nH]1**

| bond | radicals formed | bond dissociation enthalpy (kJ/mol) |
| --- | --- | --- |
| C-S | methyl radical, [CH3] + Cc1cc([S])[nH]n1 | 257.9 |
| C-S | C[S] + Cc1c[c][nH]n1 | 383.8 |
| C-C | CSc1c[c]n[nH]1 + methyl radical, [CH3] | 452.6 |
| C-H | [CH2]Sc1cc(C)n[nH]1 + hydrogen atom, [H] | 394.0 |
| C-H | CSc1[c]c(C)n[nH]1 + hydrogen atom, [H] | 503.1 |
| C-H | [CH2]c1cc(SC)[nH]n1 + hydrogen atom, [H] | 381.7 |
| N-H | CSC1=CC(C)=N[N]1 + hydrogen atom, [H] | 400.1 |